Computed enthalpies of homolysis (isolated molecules, 298.15 K, machine-learned potential, ±0.5 kcal/mol):

**C1NC2CCSC2O1**

bond	radicals formed	enthalpy of homolysis (kcal/mol)
C-H	[CH]1CSC2OCNC12 + [H]	95.8
C-H	C1N[C]2CCSC2O1 + [H]	93.4
C-H	C1NC2CCS[C]2O1 + [H]	92.2
C-H	[CH]1NC2CCSC2O1 + [H]	90.5
N-H	C1[N]C2CCSC2O1 + [H]	89.2
C-H	[CH]1CC2NCOC2S1 + [H]	88.9

**CP(C)COS(C)(=O)=O**

bond	radicals formed	enthalpy of homolysis (kcal/mol)
C-H	[CH2]S(=O)(=O)OCP(C)C + [H]	104.4
C-H	[CH2]P(C)COS(C)(=O)=O + [H]	98.6
C-H	CP(C)[CH]OS(C)(=O)=O + [H]	96.1
C-O	[CH2]P(C)C + CS([O])(=O)=O	81.6
C-S	CP(C)CO[S](=O)=O + [CH3]	78.0
C-P	[CH3] + C[P]COS(C)(=O)=O	76.4
O-S	CP(C)C[O] + C[S](=O)=O	74.0
C-P	C[P]C + [CH2]OS(C)(=O)=O	72.6

**COC1C=C1C(F)(F)F**

bond	radicals formed	enthalpy of homolysis (kcal/mol)
C-F	COC1C=C1[C](F)F + [F]	114.3
C-H	COC1[C]=C1C(F)(F)F + [H]	108.9
C-C	COC1[C]=C1 + F[C](F)F	102.4
C-H	CO[C]1C=C1C(F)(F)F + [H]	101.5
C-H	[CH2]OC1C=C1C(F)(F)F + [H]	97.0
C-O	C[O] + FC(F)(F)C1=C[CH]1	91.3
C-O	[CH3] + [O]C1C=C1C(F)(F)F	76.7

**Cc1coc(Br)n1**

bond	radicals formed	enthalpy of homolysis (kcal/mol)
C-H	Cc1[c]oc(Br)n1 + [H]	121.7
C-C	[CH3] + Brc1n[c]co1	112.4
C-H	[CH2]c1coc(Br)n1 + [H]	91.3
C-Br	Cc1co[c]n1 + [Br]	84.0

**C=CNC(C=C)CO**

bond	radicals formed	enthalpy of homolysis (kcal/mol)
C-H	[CH]=CNC(C=C)CO + [H]	113.2
C-H	[CH]=CC(CO)NC=C + [H]	111.4
C-H	C=[C]C(CO)NC=C + [H]	107.8
C-H	C=[C]NC(C=C)CO + [H]	106.9
O-H	C=CNC(C=C)C[O] + [H]	106.2
C-N	[CH]=C + C=CC([NH])CO	100.1
C-O	[CH2]C(C=C)NC=C + [OH]	96.9
C-H	C=CNC([CH]O)C=C + [H]	96.1
C-C	C=CN[CH]CO + [CH]=C	91.5
N-H	C=C[N]C(C=C)CO + [H]	86.1
C-H	C=CN[C](C=C)CO + [H]	81.9
C-C	C=C[CH]NC=C + [CH2]O	66.4
C-N	C=C[NH] + C=C[CH]CO	60.5

**N=CC(F)(F)F**

bond	radicals formed	enthalpy of homolysis (kcal/mol)
C-F	N=C[C](F)F + [F]	116.4
C-H	N=[C]C(F)(F)F + [H]	99.6
N-H	[N]=CC(F)(F)F + [H]	93.0
C-C	[CH]=N + F[C](F)F	92.8

**O=C(C=CCS)CS**

bond	radicals formed	enthalpy of homolysis (kcal/mol)
C-H	O=C([C]=CCS)CS + [H]	109.1
C-H	O=C(C=[C]CS)CS + [H]	108.1
C-C	O=[C]CS + [CH]=CCS	96.8
C-C	[CH]=CC(=O)CS + [CH2]S	95.3
S-H	O=C(C=CC[S])CS + [H]	87.8
S-H	O=C(C=CCS)C[S] + [H]	87.6
C-H	O=C([CH]S)C=CCS + [H]	81.4
C-H	O=C(C=C[CH]S)CS + [H]	78.2
C-C	O=[C]C=CCS + [CH2]S	76.5
C-S	[CH2]C(=O)C=CCS + [SH]	68.5
C-S	[CH2]C=CC(=O)CS + [SH]	57.2

**CC(=O)NCC(=O)S**

bond	radicals formed	enthalpy of homolysis (kcal/mol)
N-H	CC(=O)[N]CC(=O)S + [H]	108.6
C-H	[CH2]C(=O)NCC(=O)S + [H]	98.5
C-N	C[C]=O + [NH]CC(=O)S	96.6
C-N	CC([NH])=O + [CH2]C(=O)S	90.5
C-C	[CH3] + O=[C]NCC(=O)S	89.4
S-H	CC(=O)NCC(=O)[S] + [H]	88.6
C-H	CC(=O)N[CH]C(=O)S + [H]	81.7
C-S	CC(=O)NC[C]=O + [SH]	75.4
C-C	[CH2]NC(C)=O + O=[C]S	74.6